**Tautomeric equilibria, computed (isolated molecules, 298.15 K, ±0.02 eV)**

tautomer A: tautomer B, ΔH (A to B) (eV), ΔG (A to B) (eV), B at equilibrium (%)
NCOC(=O)C(N)c1ccccc1: NCOC(O)=C(N)c1ccccc1, 0.985, 0.959, <1
NCOC(=O)C(N)c1ccccc1: N=C(c1ccccc1)C(O)OCN, 0.791, 0.802, <1
COC(=O)COC(=O)C(O)[N+](=O)[O-]: COC(=O)COC(O)C(=O)[N+](=O)[O-], 0.840, 0.849, <1
COC(=O)COC(=O)C(O)[N+](=O)[O-]: COC(O)=COC(O)C(=O)[N+](=O)[O-], 2.015, 1.979, <1
COC(=O)COC(=O)C(O)[N+](=O)[O-]: COC(O)=COC(=O)C(O)=[N+]([O-])O, 1.468, 1.472, <1
COC(=O)COC(=O)C(O)[N+](=O)[O-]: COC(O)=COC(=O)C(O)[N+](=O)[O-], 1.149, 1.147, <1